Conformers (computed, isolated molecules, atoms numbered as in the SMILES, hydrogens last, machine-learned potential, ±0.1 kcal/mol):

CN[C@@H]1CCC[C@@](NC(C)=O)(C(F)(F)F)CC[C@]1(F)OC(F)(F)F

conformer: shape | relative energy (kcal/mol)
- 1: C1-N2-C3-C4 -62°; C6-C7-N8-C9 -165°; C7-N8-C9-C10 -172°; C6-C7-C12-F13 -54°; C17-C18-O20-C21 47° | 0.00
- 2: C1-N2-C3-C4 -66°; C6-C7-N8-C9 -165°; C7-N8-C9-C10 -172°; C6-C7-C12-F13 -175°; C17-C18-O20-C21 180° | 0.61
- 3: C1-N2-C3-C4 -59°; C6-C7-N8-C9 30°; C7-N8-C9-C10 177°; C6-C7-C12-F13 -178°; C17-C18-O20-C21 48° | 1.90
- 4: C1-N2-C3-C4 -62°; C6-C7-N8-C9 37°; C7-N8-C9-C10 172°; C6-C7-C12-F13 177°; C17-C18-O20-C21 80° | 1.99
- 5: C1-N2-C3-C4 -84°; C6-C7-N8-C9 40°; C7-N8-C9-C10 171°; C6-C7-C12-F13 180°; C17-C18-O20-C21 44° | 3.68

CN[C@@H]1CCC[C@](NC(C)=O)(C(F)(F)F)CC[C@@]1(F)OC(F)(F)F

- 1: C1-N2-C3-C4 -67°; C6-C7-N8-C9 158°; C7-N8-C9-C10 172°; C6-C7-C12-F13 -61°; C17-C18-O20-C21 -43° | 0.00
- 2: C1-N2-C3-C4 -78°; C6-C7-N8-C9 158°; C7-N8-C9-C10 172°; C6-C7-C12-F13 52°; C17-C18-O20-C21 -46°; hydrogen bond N2-H···O20 2.10 Å | 1.56
- 3: C1-N2-C3-C4 -76°; C6-C7-N8-C9 165°; C7-N8-C9-C10 171°; C6-C7-C12-F13 174°; C17-C18-O20-C21 178° | 3.15
- 4: C1-N2-C3-C4 -67°; C6-C7-N8-C9 158°; C7-N8-C9-C10 172°; C6-C7-C12-F13 -61°; C17-C18-O20-C21 76° | 4.11
- 5: C1-N2-C3-C4 -61°; C6-C7-N8-C9 156°; C7-N8-C9-C10 169°; C6-C7-C12-F13 -178°; C17-C18-O20-C21 179° | 4.24

CN[C@@H]1CCC[C@](NC(C)=O)(C(F)(F)F)CC[C@]1(F)OC(F)(F)F

- 1: C1-N2-C3-C4 -74°; C6-C7-N8-C9 83°; C7-N8-C9-C10 180°; C6-C7-C12-F13 -179°; C17-C18-O20-C21 177° | 0.00
- 2: C1-N2-C3-C4 -72°; C6-C7-N8-C9 164°; C7-N8-C9-C10 171°; C6-C7-C12-F13 58°; C17-C18-O20-C21 43° | 0.13
- 3: C1-N2-C3-C4 -72°; C6-C7-N8-C9 164°; C7-N8-C9-C10 172°; C6-C7-C12-F13 57°; C17-C18-O20-C21 92° | 0.78
- 4: C1-N2-C3-C4 -68°; C6-C7-N8-C9 156°; C7-N8-C9-C10 176°; C6-C7-C12-F13 -60°; C17-C18-O20-C21 151° | 1.17
- 5: C1-N2-C3-C4 -61°; C6-C7-N8-C9 64°; C7-N8-C9-C10 -175°; C6-C7-C12-F13 -172°; C17-C18-O20-C21 47° | 1.88

CO[C@@]1(C[C@@]2(N(C)CC(F)(F)F)N[C@H](N)CS2)CCOC1

- 1: C1-O2-C3-C4 61°; O2-C3-C4-C5 168°; C3-C4-C5-N6 -66°; C4-C5-N6-C7 -55°; C5-N6-C8-C9 -134°; hydrogen bond N13-H···O20 1.94 Å | 0.00
- 2: C1-O2-C3-C4 171°; O2-C3-C4-C5 64°; C3-C4-C5-N6 -142°; C4-C5-N6-C7 -165°; C5-N6-C8-C9 -138°; hydrogen bond N13-H···O2 1.98 Å | 1.24
- 3: C1-O2-C3-C4 68°; O2-C3-C4-C5 137°; C3-C4-C5-N6 -59°; C4-C5-N6-C7 -49°; C5-N6-C8-C9 -131° | 1.40
- 4: C1-O2-C3-C4 81°; O2-C3-C4-C5 81°; C3-C4-C5-N6 -52°; C4-C5-N6-C7 -58°; C5-N6-C8-C9 -128° | 1.67
- 5: C1-O2-C3-C4 59°; O2-C3-C4-C5 163°; C3-C4-C5-N6 -66°; C4-C5-N6-C7 177°; C5-N6-C8-C9 -72°; hydrogen bond N13-H···O20 1.91 Å | 4.93

CO[C@@]1(C[C@]2(N(C)CC(F)(F)F)N[C@@H](N)CS2)CCOC1

- 1: C1-O2-C3-C4 77°; O2-C3-C4-C5 59°; C3-C4-C5-N6 63°; C4-C5-N6-C7 62°; C5-N6-C8-C9 90°; hydrogen bond N13-H···O2 2.03 Å | 0.00
- 2: C1-O2-C3-C4 68°; O2-C3-C4-C5 50°; C3-C4-C5-N6 130°; C4-C5-N6-C7 -64°; C5-N6-C8-C9 -69°; hydrogen bond N13-H···O2 1.95 Å | 1.77
- 3: C1-O2-C3-C4 72°; O2-C3-C4-C5 148°; C3-C4-C5-N6 59°; C4-C5-N6-C7 63°; C5-N6-C8-C9 129° | 2.60
- 4: C1-O2-C3-C4 -68°; O2-C3-C4-C5 -59°; C3-C4-C5-N6 168°; C4-C5-N6-C7 -67°; C5-N6-C8-C9 141°; hydrogen bond N13-H···O2 1.93 Å | 3.74
- 5: C1-O2-C3-C4 -178°; O2-C3-C4-C5 -147°; C3-C4-C5-N6 63°; C4-C5-N6-C7 169°; C5-N6-C8-C9 -168° | 4.35

C[Si](C)(C)[C@@H](CN)CCl

- 1: C1-Si2-C5-C6 153°; Si2-C5-C6-N7 62°; C5-C6-N7-H22 -168°; Si2-C5-C8-Cl9 176° | 0.00
- 2: C1-Si2-C5-C6 -163°; Si2-C5-C6-N7 -169°; C5-C6-N7-H22 -169°; Si2-C5-C8-Cl9 -60° | 0.41
- 3: C1-Si2-C5-C6 86°; Si2-C5-C6-N7 -55°; C5-C6-N7-H22 -67°; Si2-C5-C8-Cl9 -64° | 0.63
- 4: C1-Si2-C5-C6 79°; Si2-C5-C6-N7 -174°; C5-C6-N7-H22 51°; Si2-C5-C8-Cl9 -65° | 1.17
- 5: C1-Si2-C5-C6 172°; Si2-C5-C6-N7 -171°; C5-C6-N7-H22 -174°; Si2-C5-C8-Cl9 72° | 2.39